Computed bond dissociation enthalpies of C=CCC#CNC(C)=O (isolated molecules, 298.15 K, ±0.5 kcal/mol)

{"bond": "C-C", "radicals_formed": "[CH]=C + [CH2]C#CNC(C)=O", "bond_dissociation_enthalpy_kcal_per_mol": 87.7}
{"bond": "C-C", "radicals_formed": "[CH2]C=C + [C]#CNC(C)=O", "bond_dissociation_enthalpy_kcal_per_mol": 98.5}
{"bond": "C-N", "radicals_formed": "[C]#CCC=C + CC([NH])=O", "bond_dissociation_enthalpy_kcal_per_mol": 125.8}
{"bond": "C-N", "radicals_formed": "C=CCC#C[NH] + C[C]=O", "bond_dissociation_enthalpy_kcal_per_mol": 78.1}
{"bond": "C-C", "radicals_formed": "C=CCC#CN[C]=O + [CH3]", "bond_dissociation_enthalpy_kcal_per_mol": 91.4}
{"bond": "C-H", "radicals_formed": "[CH]=CCC#CNC(C)=O + [H]", "bond_dissociation_enthalpy_kcal_per_mol": 112.1}
{"bond": "C-H", "radicals_formed": "C=[C]CC#CNC(C)=O + [H]", "bond_dissociation_enthalpy_kcal_per_mol": 109.2}
{"bond": "C-H", "radicals_formed": "C=C[CH]C#CNC(C)=O + [H]", "bond_dissociation_enthalpy_kcal_per_mol": 77.6}
{"bond": "N-H", "radicals_formed": "C=CCC#C[N]C(C)=O + [H]", "bond_dissociation_enthalpy_kcal_per_mol": 92.8}
{"bond": "C-H", "radicals_formed": "[CH2]C(=O)NC#CCC=C + [H]", "bond_dissociation_enthalpy_kcal_per_mol": 98.5}